# Computed bond lengths and angles (isolated molecules, atoms numbered as in the SMILES, hydrogens last)

## FC(F)[C@@H]1C[C@@H]1/C=C/c1ccco1

bond: length (Å)
- F1-C2: 1.363
- C2-F3: 1.362
- C2-C4: 1.485
- C4-C5: 1.503
- C5-C6: 1.498
- C6-C7: 1.481
- C7=C8: 1.340
- C8-C9: 1.443
- C9:C10: 1.364
- C10:C11: 1.429
- C11:C12: 1.355
- C12:O13: 1.359
- C6-C4: 1.513
- O13:C9: 1.363

angle: value (degrees)
- F1-C2-F3: 106.4
- F1-C2-C4: 110.4
- F3-C2-C4: 110.2
- C2-C4-C5: 118.2
- C2-C4-C6: 119.2
- C5-C4-C6: 59.6
- C4-C5-C6: 60.6
- C5-C6-C7: 122.0
- C5-C6-C4: 59.9
- C7-C6-C4: 121.1
- C6-C7-C8: 124.5
- C7-C8-C9: 124.6
- C8-C9-C10: 131.8
- C8-C9-O13: 118.4

## CC[C@@H](C=O)/C=C\C(N)=O

bond: length (Å)
- C1-C2: 1.522
- C2-C3: 1.523
- C3-C4: 1.522
- C4=O5: 1.207
- C3-C6: 1.504
- C6=C7: 1.339
- C7-C8: 1.485
- C8-N9: 1.361
- C8=O10: 1.220

angle: value (degrees)
- C1-C2-C3: 112.7
- C2-C3-C4: 112.6
- C2-C3-C6: 111.5
- C4-C3-C6: 106.2
- C3-C4-O5: 124.0
- C3-C6-C7: 127.9
- C6-C7-C8: 124.3
- C7-C8-N9: 114.2
- C7-C8-O10: 124.0
- N9-C8-O10: 121.8